# Enthalpies of isomers, computed (isolated molecules, 298.15 K)

## C10H17F3N2O (±1.1 kJ/mol)

{"isomer": "C[C@]1(C(F)(F)F)CCC[C@H]2[C@@H]1OCN2CN", "delta_h_relative_to_the_lowest_isomer_listed_kj_per_mol": 0.0}
{"isomer": "C[C@]1(C(F)(F)F)CCC[C@@H]2[C@@H]1OCN2CN", "delta_h_relative_to_the_lowest_isomer_listed_kj_per_mol": 8.2}
{"isomer": "C[C@]1(C(F)(F)F)CCC[C@H]2[C@H]1OCN2CN", "delta_h_relative_to_the_lowest_isomer_listed_kj_per_mol": 16.3}
{"isomer": "C[C@]1(C(F)(F)F)CCC[C@@H]2[C@H]1OCN2CN", "delta_h_relative_to_the_lowest_isomer_listed_kj_per_mol": 20.9}

## C5H6FN3 (±1.7 kJ/mol)

{"isomer": "NCc1ccc(F)nn1", "delta_h_relative_to_the_lowest_isomer_listed_kj_per_mol": 0.0}
{"isomer": "NCc1cnncc1F", "delta_h_relative_to_the_lowest_isomer_listed_kj_per_mol": 25.0}

## C13H13N (±1 kJ/mol)

{"isomer": "N#CC[C@H]1C[C@H]1/C=C/c1ccccc1", "delta_h_relative_to_the_lowest_isomer_listed_kj_per_mol": 0.0}
{"isomer": "N#CC[C@H]1C[C@@H]1/C=C\\c1ccccc1", "delta_h_relative_to_the_lowest_isomer_listed_kj_per_mol": 1.2}
{"isomer": "N#CC[C@H]1C[C@@H]1/C=C/c1ccccc1", "delta_h_relative_to_the_lowest_isomer_listed_kj_per_mol": 2.0}
{"isomer": "N#CC[C@H]1C[C@H]1/C=C\\c1ccccc1", "delta_h_relative_to_the_lowest_isomer_listed_kj_per_mol": 5.9}

## C7H6F2N4 (±2 kJ/mol)

{"isomer": "Nc1c(C(F)F)ncc2[nH]ncc12", "delta_h_relative_to_the_lowest_isomer_listed_kj_per_mol": 0.0}
{"isomer": "N#CCc1cnnc(C(N)(F)F)c1", "delta_h_relative_to_the_lowest_isomer_listed_kj_per_mol": 65.1}